Computed bond dissociation enthalpies (gas phase, 298.15 K, ±0.02 eV)

**NCc1cccnc1CN**

bond,radicals formed,bond dissociation enthalpy (eV)
C-N,amino radical ([NH2]) + [CH2]c1cccnc1CN,3.219
C-N,[CH2]c1ncccc1CN + amino radical ([NH2]),3.285
C-H,N[CH]c1ncccc1CN + hydrogen atom ([H]),3.340
C-H,N[CH]c1cccnc1CN + hydrogen atom ([H]),3.432
C-C,NCc1[c]nccc1 + [CH2]N,3.990
C-C,[CH2]N + NCc1[c]cccn1,4.168
N-H,[NH]Cc1cccnc1CN + hydrogen atom ([H]),4.361
N-H,[NH]Cc1ncccc1CN + hydrogen atom ([H]),4.368
C-H,NCc1cc[c]nc1CN + hydrogen atom ([H]),4.661
C-H,NCc1[c]ccnc1CN + hydrogen atom ([H]),4.846
C-H,NCc1c[c]cnc1CN + hydrogen atom ([H]),4.903

**Nc1c(Br)cccc1[N+](=O)[O-]**

bond,radicals formed,bond dissociation enthalpy (eV)
C-N,Nc1[c]cccc1Br + O=[N+][O-],3.229
C-Br,Nc1[c]cccc1[N+](=O)[O-] + bromine atom ([Br]),3.603
N-H,[NH]c1c(Br)cccc1[N+](=O)[O-] + hydrogen atom ([H]),4.305
C-N,amino radical ([NH2]) + O=[N+]([O-])c1[c]c(Br)ccc1,4.839
C-H,Nc1c(Br)[c]ccc1[N+](=O)[O-] + hydrogen atom ([H]),4.928
C-H,Nc1c(Br)c[c]cc1[N+](=O)[O-] + hydrogen atom ([H]),4.976
C-H,Nc1c([N+](=O)[O-])[c]ccc1Br + hydrogen atom ([H]),4.984

**CC#CC(C=O)C=CC1CO1**

bond,radicals formed,bond dissociation enthalpy (eV)
C-C,CC#C[CH]C=CC1CO1 + formyl radical ([CH]=O),2.548
C-H,CC#C[C](C=O)C=CC1CO1 + hydrogen atom ([H]),3.020
C-C,CC#C[CH]C=O + [CH]=CC1CO1,3.578
C-H,CC#CC([C]=O)C=CC1CO1 + hydrogen atom ([H]),3.918
C-H,[CH2]C#CC(C=O)C=CC1CO1 + hydrogen atom ([H]),3.963
C-H,CC#CC(C=O)C=C[C]1CO1 + hydrogen atom ([H]),4.025
C-C,[C]#CC + O=C[CH]C=CC1CO1,4.371
C-H,CC#CC(C=O)C=CC1[CH]O1 + hydrogen atom ([H]),4.495
C-C,[CH]=CC(C#CC)C=O + [CH]1CO1,4.708
C-H,CC#CC(C=O)C=[C]C1CO1 + hydrogen atom ([H]),4.800
C-H,CC#CC([C]=CC1CO1)C=O + hydrogen atom ([H]),4.836
C-C,methyl radical ([CH3]) + [C]#CC(C=O)C=CC1CO1,5.479